Conformers, calculated (isolated molecules, atoms numbered as in the SMILES, hydrogens last, ±0.004 eV):

CC(C)c1cccc(CC[N+](=O)[O-])c1

conformer,shape,relative energy (eV)
1,C1-C2-C4-C5 -118°; C7-C8-C9-C10 88°; C8-C9-C10-N11 63°; C9-C10-N11-O12 -127°,0.000
2,C1-C2-C4-C5 69°; C7-C8-C9-C10 -86°; C8-C9-C10-N11 -63°; C9-C10-N11-O12 125°,0.010
3,C1-C2-C4-C5 62°; C7-C8-C9-C10 -99°; C8-C9-C10-N11 63°; C9-C10-N11-O12 -131°,0.019
4,C1-C2-C4-C5 -118°; C7-C8-C9-C10 90°; C8-C9-C10-N11 -179°; C9-C10-N11-O12 -89°,0.027
5,C1-C2-C4-C5 63°; C7-C8-C9-C10 90°; C8-C9-C10-N11 180°; C9-C10-N11-O12 -90°,0.028

CCCCc1cccc(C#N)c1

conformer,shape,relative energy (eV)
1,C1-C2-C3-C4 180°; C2-C3-C4-C5 -179°; C3-C4-C5-C6 90°,0.000
2,C1-C2-C3-C4 -179°; C2-C3-C4-C5 -64°; C3-C4-C5-C6 -74°,0.001
3,C1-C2-C3-C4 64°; C2-C3-C4-C5 62°; C3-C4-C5-C6 72°,0.017
4,C1-C2-C3-C4 64°; C2-C3-C4-C5 61°; C3-C4-C5-C6 -107°,0.018
5,C1-C2-C3-C4 63°; C2-C3-C4-C5 176°; C3-C4-C5-C6 -90°,0.024

CCCCc1cccc(C(=O)O)c1

conformer,shape,relative energy (eV)
1,C1-C2-C3-C4 -179°; C2-C3-C4-C5 -64°; C3-C4-C5-C6 -74°; C8-C9-C10-O11 179°; C9-C10-O12-H26 180°,0.000
2,C1-C2-C3-C4 179°; C2-C3-C4-C5 64°; C3-C4-C5-C6 -105°; C8-C9-C10-O11 179°; C9-C10-O12-H26 -180°,0.000
3,C1-C2-C3-C4 180°; C2-C3-C4-C5 179°; C3-C4-C5-C6 91°; C8-C9-C10-O11 -1°; C9-C10-O12-H26 180°,0.002
4,C1-C2-C3-C4 -63°; C2-C3-C4-C5 -62°; C3-C4-C5-C6 -72°; C8-C9-C10-O11 179°; C9-C10-O12-H26 -180°,0.014
5,C1-C2-C3-C4 -63°; C2-C3-C4-C5 -62°; C3-C4-C5-C6 -72°; C8-C9-C10-O11 -1°; C9-C10-O12-H26 180°,0.017

CCCCc1cccc(C(N)=O)c1

conformer,shape,relative energy (eV)
1,C1-C2-C3-C4 179°; C2-C3-C4-C5 64°; C3-C4-C5-C6 -105°; C8-C9-C10-N11 -21°; C9-C10-N11-H26 -171°,0.000
2,C1-C2-C3-C4 180°; C2-C3-C4-C5 180°; C3-C4-C5-C6 -90°; C8-C9-C10-N11 -20°; C9-C10-N11-H26 -22°,0.000
3,C1-C2-C3-C4 -179°; C2-C3-C4-C5 -64°; C3-C4-C5-C6 105°; C8-C9-C10-N11 -19°; C9-C10-N11-H26 -22°,0.002
4,C1-C2-C3-C4 -180°; C2-C3-C4-C5 -64°; C3-C4-C5-C6 -75°; C8-C9-C10-N11 160°; C9-C10-N11-H26 -22°,0.007
5,C1-C2-C3-C4 -180°; C2-C3-C4-C5 180°; C3-C4-C5-C6 -89°; C8-C9-C10-N11 -161°; C9-C10-N11-H26 171°,0.007

CCCCc1cccc(C2CC2)c1

conformer,shape,relative energy (eV)
1,C1-C2-C3-C4 -180°; C2-C3-C4-C5 -63°; C3-C4-C5-C6 110°; C8-C9-C10-C11 -143°,0.000
2,C1-C2-C3-C4 180°; C2-C3-C4-C5 -180°; C3-C4-C5-C6 -90°; C8-C9-C10-C11 35°,0.001
3,C1-C2-C3-C4 -65°; C2-C3-C4-C5 -59°; C3-C4-C5-C6 -71°; C8-C9-C10-C11 -143°,0.008
4,C1-C2-C3-C4 64°; C2-C3-C4-C5 177°; C3-C4-C5-C6 -92°; C8-C9-C10-C11 -35°,0.025
5,C1-C2-C3-C4 -180°; C2-C3-C4-C5 180°; C3-C4-C5-C6 -91°; C8-C9-C10-C11 56°,0.042

CCCCc1cccc(Cc2ccccc2)c1

conformer,shape,relative energy (eV)
1,C1-C2-C3-C4 -179°; C2-C3-C4-C5 -64°; C3-C4-C5-C6 -82°; C8-C9-C10-C11 127°; C9-C10-C11-C12 -58°,0.000
2,C1-C2-C3-C4 65°; C2-C3-C4-C5 59°; C3-C4-C5-C6 79°; C8-C9-C10-C11 -131°; C9-C10-C11-C12 -115°,0.001
3,C1-C2-C3-C4 -178°; C2-C3-C4-C5 -64°; C3-C4-C5-C6 -73°; C8-C9-C10-C11 -122°; C9-C10-C11-C12 -119°,0.020
4,C1-C2-C3-C4 -179°; C2-C3-C4-C5 65°; C3-C4-C5-C6 -105°; C8-C9-C10-C11 46°; C9-C10-C11-C12 64°,0.024
5,C1-C2-C3-C4 -179°; C2-C3-C4-C5 62°; C3-C4-C5-C6 68°; C8-C9-C10-C11 -51°; C9-C10-C11-C12 -66°,0.025